## Effects of one substituent, calculated (isolated molecules, 298.15 K, from a machine-learned potential, ±0.03 eV)

### Bond dissociation enthalpy

| substituent | molecule | product | bond dissociation enthalpy (eV) |
| --- | --- | --- | --- |
| mercapto | CCC(=O)C(O)S | CCC(=O)[CH]S + [OH] | 3.447 |
| 4-aminophenyl | CCC(=O)C(O)c1ccc(N)cc1 | CCC(=O)[CH]c1ccc(N)cc1 + [OH] | 3.457 |
| isopropenyl | C=C(C)C(O)C(=O)CC | C=C(C)[CH]C(=O)CC + [OH] | 3.526 |
| trimethylsilyl | CCC(=O)C(O)[Si](C)(C)C | CCC(=O)[CH][Si](C)(C)C + [OH] | 3.763 |
| allyl | C=CCC(O)C(=O)CC | C=CC[CH]C(=O)CC + [OH] | 3.899 |
| H | CCC(=O)CO | [CH2]C(=O)CC + [OH] | 3.914 |
| trifluoromethoxy | CCC(=O)C(O)OC(F)(F)F | CCC(=O)[CH]OC(F)(F)F + [OH] | 4.036 |

### Deprotonation enthalpy

| substituent | molecule | product | deprotonation enthalpy (eV) |
| --- | --- | --- | --- |
| trifluoromethyl | CC(=O)NCC(=O)OC(=O)CC(F)(F)F | CC(=O)N[CH-]C(=O)OC(=O)CC(F)(F)F | 14.558 |
| carbamoyl | CC(=O)NCC(=O)OC(=O)CC(N)=O | CC(=O)N[CH-]C(=O)OC(=O)CC(N)=O | 14.613 |
| oxiranyl | CC(=O)NCC(=O)OC(=O)CC1CO1 | CC(=O)N[CH-]C(=O)OC(=O)CC1CO1 | 14.859 |
| H | CC(=O)NCC(=O)OC(C)=O | CC(=O)N[CH-]C(=O)OC(C)=O | 14.868 |
| 4-chlorophenyl | CC(=O)NCC(=O)OC(=O)Cc1ccc(Cl)cc1 | CC(=O)N[CH-]C(=O)OC(=O)Cc1ccc(Cl)cc1 | 14.872 |
| allyl | C=CCCC(=O)OC(=O)CNC(C)=O | C=CCCC(=O)OC(=O)[CH-]NC(C)=O | 14.898 |

### Imine formation with methylamine with CN

| substituent | molecule | product | reaction enthalpy (eV) |
| --- | --- | --- | --- |
| phenoxy | O=C(O)CC(=O)C(O)Oc1ccccc1 | CN=C(CC(=O)O)C(O)Oc1ccccc1 + O | -0.180 |
| chloro | O=C(O)CC(=O)C(O)Cl | CN=C(CC(=O)O)C(O)Cl + O | -0.167 |
| difluoromethyl | O=C(O)CC(=O)C(O)C(F)F | CN=C(CC(=O)O)C(O)C(F)F + O | -0.115 |
| H | O=C(O)CC(=O)CO | CN=C(CO)CC(=O)O + O | -0.107 |
| 4-(trifluoromethyl)phenyl | O=C(O)CC(=O)C(O)c1ccc(C(F)(F)F)cc1 | CN=C(CC(=O)O)C(O)c1ccc(C(F)(F)F)cc1 + O | -0.091 |
| carboxymethyl | O=C(O)CC(=O)C(O)CC(=O)O | CN=C(CC(=O)O)C(O)CC(=O)O + O | -0.041 |